Electron affinities of radicals, calculated (gas phase, 298.15 K, ±0.5 kcal/mol)

radical: anion, electron affinity (kcal/mol)
CP(C)c1coc([S])c1: CP(C)c1coc([S-])c1, 52.6